Heats of reaction (computed, isolated molecules, 298.15 K, ±3 kJ/mol)

reaction: type, ΔH (kJ/mol), Gibbs energy of reaction (kJ/mol)
NS(=O)(=O)c1ncoc1NCOC(Cl)CC(F)(F)F + hydrogen chloride (Cl) ⇌ NS(=O)(=O)c1ncoc1NCOCCC(F)(F)F + chlorine (ClCl): reverse of the chlorination of a saturated carbon, 132.8, 127.5
NS(=O)(=O)c1nc(Cl)oc1NCOCCC(F)(F)F + hydrogen chloride (Cl) ⇌ NS(=O)(=O)c1ncoc1NCOCCC(F)(F)F + chlorine (ClCl): reverse of the chlorination of the aromatic ring, 99.1, 95.4
CC(F)(F)F + CCOCNc1ocnc1S(N)(=O)=O ⇌ NS(=O)(=O)c1ncoc1NCOCCC(F)(F)F + methane (C): reverse of the exchange of groups with methane, -1.1, 9.9
NS(=O)(=O)c1nc([N+](=O)[O-])oc1NCOCCC(F)(F)F + water (O) ⇌ NS(=O)(=O)c1ncoc1NCOCCC(F)(F)F + nitric acid (O[N+](=O)[O-]): reverse of the nitration of the aromatic ring with nitric acid, 76.7, 69.1
CCCOCNc1ocnc1S(N)(=O)=O + fluoroform (FC(F)F) ⇌ NS(=O)(=O)c1ncoc1NCOCCC(F)(F)F + methane (C): reverse of the exchange of groups with methane, -40.2, -28.5
NS(=O)(=O)c1ncoc1NC(Cl)OCCC(F)(F)F + hydrogen chloride (Cl) ⇌ NS(=O)(=O)c1ncoc1NCOCCC(F)(F)F + chlorine (ClCl): reverse of the chlorination of a saturated carbon, 115.0, 112.8
NS(=O)(=O)c1nsc([N+](=O)[O-])n1 + water (O) ⇌ NS(=O)(=O)c1ncsn1 + nitric acid (O[N+](=O)[O-]): reverse of the nitration of the aromatic ring with nitric acid, 77.4, 72.3
NS(=O)(=O)c1nsc(Cl)n1 + hydrogen chloride (Cl) ⇌ NS(=O)(=O)c1ncsn1 + chlorine (ClCl): reverse of the chlorination of the aromatic ring, 108.1, 105.8
NS(=O)(=O)c1nnc(Cl)[nH]1 + hydrogen chloride (Cl) ⇌ NS(=O)(=O)c1nnc[nH]1 + chlorine (ClCl): reverse of the chlorination of the aromatic ring, 105.0, 102.8
NS(=O)(=O)c1nnc([N+](=O)[O-])[nH]1 + water (O) ⇌ NS(=O)(=O)c1nnc[nH]1 + nitric acid (O[N+](=O)[O-]): reverse of the nitration of the aromatic ring with nitric acid, 82.4, 76.6
NS(=O)(=O)c1nncn1C(O)O ⇌ NS(=O)(=O)c1nncn1C=O + water (O): reverse of the hydration of the carbonyl group, 26.1, -21.7
NS(=O)(=O)c1nncn1CO ⇌ NS(=O)(=O)c1nncn1C=O + hydrogen ([H][H]): reverse of the hydrogenation of the C=O bond, 76.0, 37.7
COC(O)n1cnnc1S(N)(=O)=O ⇌ NS(=O)(=O)c1nncn1C=O + methanol (CO): reverse of the addition of methanol to the carbonyl group, 42.8, -15.2
CN=Cn1cnnc1S(N)(=O)=O + water (O) ⇌ NS(=O)(=O)c1nncn1C=O + methylamine (CN): reverse of the imine formation with methylamine, 16.5, 11.6
N#CC(O)n1cnnc1S(N)(=O)=O ⇌ NS(=O)(=O)c1nncn1C=O + hydrogen cyanide (C#N): reverse of the addition of hydrogen cyanide to the carbonyl group, 27.3, -20.9
NS(=O)(=O)c1nncn1C=NO + water (O) ⇌ NS(=O)(=O)c1nncn1C=O + hydroxylamine (NO): reverse of the oxime formation, 26.9, 20.0
NS(=O)(=O)c1nnc([N+](=O)[O-])n1C=O + water (O) ⇌ NS(=O)(=O)c1nncn1C=O + nitric acid (O[N+](=O)[O-]): reverse of the nitration of the aromatic ring with nitric acid, 50.9, 46.6
NS(=O)(=O)c1nncn1C(=O)O + water (O) ⇌ NS(=O)(=O)c1nncn1C=O + hydrogen peroxide (OO): reverse of the oxidation of the C(=O)-H group with hydrogen peroxide, 331.1, 322.3
NS(=O)(=O)c1nnnc2c([N+](=O)[O-])cncc12 + water (O) ⇌ NS(=O)(=O)c1nnnc2ccncc12 + nitric acid (O[N+](=O)[O-]): reverse of the nitration of the aromatic ring with nitric acid, 77.1, 71.6
NS(=O)(=O)c1nnnc2cc([N+](=O)[O-])ncc12 + water (O) ⇌ NS(=O)(=O)c1nnnc2ccncc12 + nitric acid (O[N+](=O)[O-]): reverse of the nitration of the aromatic ring with nitric acid, 102.6, 96.9
NS(=O)(=O)c1nnnc2ccnc(Cl)c12 + hydrogen chloride (Cl) ⇌ NS(=O)(=O)c1nnnc2ccncc12 + chlorine (ClCl): reverse of the chlorination of the aromatic ring, 95.7, 91.1
NS(=O)(=O)c1nnnc2c(Cl)cncc12 + hydrogen chloride (Cl) ⇌ NS(=O)(=O)c1nnnc2ccncc12 + chlorine (ClCl): reverse of the chlorination of the aromatic ring, 105.4, 102.9
NS(=O)(=O)c1nnnn1C(F)(F)Cl + hydrogen chloride (Cl) ⇌ NS(=O)(=O)c1nnnn1C(F)F + chlorine (ClCl): reverse of the chlorination of a saturated carbon, 94.1, 89.1